Enthalpies of homolysis, computed (isolated molecules, 298.15 K, some bonds left out, ±0.5 kcal/mol)

**C=CC(OC(C)=N)S(C)=O**

| bond | radicals formed | enthalpy of homolysis (kcal/mol) |
| --- | --- | --- |
| C-H | [CH]=CC(OC(C)=N)S(C)=O + hydrogen atom ([H]) | 111.2 |
| C-H | C=[C]C(OC(C)=N)S(C)=O + hydrogen atom ([H]) | 108.7 |
| C-H | [CH2]S(=O)C(C=C)OC(C)=N + hydrogen atom ([H]) | 101.1 |
| C-C | vinyl radical ([CH]=C) + CC(=N)O[CH]S(C)=O | 100.7 |
| N-H | C=CC(OC(C)=[N])S(C)=O + hydrogen atom ([H]) | 99.2 |
| C-C | C=CC(O[C]=N)S(C)=O + methyl radical ([CH3]) | 96.6 |
| C-H | [CH2]C(=N)OC(C=C)S(C)=O + hydrogen atom ([H]) | 96.4 |
| C-H | C=C[C](OC(C)=N)S(C)=O + hydrogen atom ([H]) | 86.8 |
| C-O | C=C[CH]S(C)=O + CC(=N)[O] | 64.2 |
| C-S | C=CC(OC(C)=N)[S]=O + methyl radical ([CH3]) | 55.2 |
| C-S | C=C[CH]OC(C)=N + C[S]=O | 36.6 |

**Cn1nnnc1NS(=O)(=O)c1snc2c1CCC1CC(CN)C1N2**

| bond | radicals formed | enthalpy of homolysis (kcal/mol) |
| --- | --- | --- |
| C-N | Cn1[c]nnn1 + [NH]S(=O)(=O)c1snc2c1CCC1CC(CN)C1N2 | 113.1 |
| N-H | Cn1nnnc1NS(=O)(=O)c1snc2c1CCC1CC(C[NH])C1N2 + hydrogen atom ([H]) | 100.9 |
| C-H | Cn1nnnc1NS(=O)(=O)c1snc2c1CCC1[CH]C(CN)C1N2 + hydrogen atom ([H]) | 100.8 |
| C-H | Cn1nnnc1NS(=O)(=O)c1snc2c1CC[C]1CC(CN)C1N2 + hydrogen atom ([H]) | 99.4 |
| C-H | Cn1nnnc1NS(=O)(=O)c1snc2c1C[CH]C1CC(CN)C1N2 + hydrogen atom ([H]) | 99.3 |
| C-H | [CH2]n1nnnc1NS(=O)(=O)c1snc2c1CCC1CC(CN)C1N2 + hydrogen atom ([H]) | 98.0 |
| N-H | Cn1nnnc1[N]S(=O)(=O)c1snc2c1CCC1CC(CN)C1N2 + hydrogen atom ([H]) | 96.6 |
| C-H | Cn1nnnc1NS(=O)(=O)c1snc2c1CCC1C[C](CN)C1N2 + hydrogen atom ([H]) | 95.0 |
| N-H | Cn1nnnc1NS(=O)(=O)c1snc2c1CCC1CC(CN)C1[N]2 + hydrogen atom ([H]) | 94.3 |
| C-H | Cn1nnnc1NS(=O)(=O)c1snc2c1CCC1CC(CN)[C]1N2 + hydrogen atom ([H]) | 93.7 |
| C-H | Cn1nnnc1NS(=O)(=O)c1snc2c1CCC1CC([CH]N)C1N2 + hydrogen atom ([H]) | 91.8 |
| C-N | methyl radical ([CH3]) + NCC1CC2CCc3c(nsc3S(=O)(=O)NC3=NN=N[N]3)NC12 | 90.6 |
| C-S | Cn1nnnc1N[S](=O)=O + NCC1CC2CCc3[c]snc3NC12 | 88.2 |
| C-H | Cn1nnnc1NS(=O)(=O)c1snc2c1[CH]CC1CC(CN)C1N2 + hydrogen atom ([H]) | 85.8 |
| C-N | [CH2]C1CC2CCc3c(nsc3S(=O)(=O)Nc3nnnn3C)NC12 + amino radical ([NH2]) | 85.7 |
| C-C | Cn1nnnc1NS(=O)(=O)c1snc2c1CCC1C[CH]C1N2 + [CH2]N | 84.4 |
| N-S | Cn1nnnc1[NH] + NCC1CC2CCc3c(nsc3[S](=O)=O)NC12 | 63.3 |

**CC(C)CNC(=O)C(N)C(C)C**

| bond | radicals formed | enthalpy of homolysis (kcal/mol) |
| --- | --- | --- |
| N-H | CC(C)C[N]C(=O)C(N)C(C)C + hydrogen atom ([H]) | 109.9 |
| C-H | [CH2]C(C)CNC(=O)C(N)C(C)C + hydrogen atom ([H]) | 101.7 |
| C-H | [CH2]C(C)C(N)C(=O)NCC(C)C + hydrogen atom ([H]) | 100.9 |
| N-H | CC(C)CNC(=O)C([NH])C(C)C + hydrogen atom ([H]) | 99.9 |
| C-N | [CH2]C(C)C + CC(C)C(N)C([NH])=O | 98.8 |
| C-H | C[C](C)C(N)C(=O)NCC(C)C + hydrogen atom ([H]) | 98.5 |
| C-N | CC(C)C[NH] + CC(C)C(N)[C]=O | 98.4 |
| C-H | C[C](C)CNC(=O)C(N)C(C)C + hydrogen atom ([H]) | 97.7 |
| C-H | CC(C)[CH]NC(=O)C(N)C(C)C + hydrogen atom ([H]) | 93.4 |
| C-C | methyl radical ([CH3]) + C[CH]CNC(=O)C(N)C(C)C | 89.4 |
| C-C | C[CH]C(N)C(=O)NCC(C)C + methyl radical ([CH3]) | 89.0 |
| C-H | CC(C)CNC(=O)[C](N)C(C)C + hydrogen atom ([H]) | 86.7 |
| C-C | CC(C)CN[C]=O + CC(C)[CH]N | 83.3 |
| C-N | CC(C)[CH]C(=O)NCC(C)C + amino radical ([NH2]) | 83.0 |
| C-C | isopropyl radical (C[CH]C) + [CH2]NC(=O)C(N)C(C)C | 81.7 |
| C-C | CC(C)CNC(=O)[CH]N + isopropyl radical (C[CH]C) | 76.7 |